Reaction thermochemistry, calculated (isolated molecules, 298.15 K, from a machine-learned potential, ±3 kJ/mol)

reaction	type	ΔH (kJ/mol)
ethane (CC) + O=CC1CCCC1O ⇌ CC(=O)C1CCCC1O + methane (C)	reverse of the exchange of groups with methane	-44.3
O=C(CCl)C1CCCC1O + hydrogen chloride (Cl) ⇌ CC(=O)C1CCCC1O + chlorine (ClCl)	reverse of the chlorination of a saturated carbon	104.2
CC(=O)C1(Cl)CCCC1O + hydrogen chloride (Cl) ⇌ CC(=O)C1CCCC1O + chlorine (ClCl)	reverse of the chlorination of a saturated carbon	129.0
CC(O)(O)C1CCCC1O ⇌ CC(=O)C1CCCC1O + water (O)	reverse of the hydration of the carbonyl group	27.9
COC(C)(O)C1CCCC1O ⇌ CC(=O)C1CCCC1O + methanol (CO)	reverse of the addition of methanol to the carbonyl group	32.1
CC(=O)C1=CCCC1 + water (O) ⇌ CC(=O)C1CCCC1O	reverse of the loss of water	-30.4
CC(O)(C#N)C1CCCC1O ⇌ CC(=O)C1CCCC1O + hydrogen cyanide (C#N)	reverse of the addition of hydrogen cyanide to the carbonyl group	49.7
CC(O)C1CCCC1O ⇌ CC(=O)C1CCCC1O + hydrogen ([H][H])	reverse of the hydrogenation of the C=O bond	56.6
CC1CCCC1OP(=O)(O)O + acetaldehyde (CC=O) ⇌ CC(=O)C1CCCC1OP(=O)(O)O + methane (C)	reverse of the exchange of groups with methane	-53.4
CC(=O)C1CCCC1(Cl)OP(=O)(O)O + hydrogen chloride (Cl) ⇌ CC(=O)C1CCCC1OP(=O)(O)O + chlorine (ClCl)	reverse of the chlorination of a saturated carbon	124.7
CC(O)(O)C1CCCC1OP(=O)(O)O ⇌ CC(=O)C1CCCC1OP(=O)(O)O + water (O)	reverse of the hydration of the carbonyl group	28.2
CC(O)C1CCCC1OP(=O)(O)O ⇌ CC(=O)C1CCCC1OP(=O)(O)O + hydrogen ([H][H])	reverse of the hydrogenation of the C=O bond	62.4
CC(=O)C1CC(Cl)CC1OP(=O)(O)O + hydrogen chloride (Cl) ⇌ CC(=O)C1CCCC1OP(=O)(O)O + chlorine (ClCl)	reverse of the chlorination of a saturated carbon	125.5
CC(O)(C#N)C1CCCC1OP(=O)(O)O ⇌ CC(=O)C1CCCC1OP(=O)(O)O + hydrogen cyanide (C#N)	reverse of the addition of hydrogen cyanide to the carbonyl group	50.2
CN=C(C)C1CCCC1OP(=O)(O)O + water (O) ⇌ CC(=O)C1CCCC1OP(=O)(O)O + methylamine (CN)	reverse of the imine formation with methylamine	2.6
CC(=NO)C1CCCC1OP(=O)(O)O + water (O) ⇌ CC(=O)C1CCCC1OP(=O)(O)O + hydroxylamine (NO)	reverse of the oxime formation	45.4
CN=C(C)C1CCCC1O[N+](=O)[O-] + water (O) ⇌ CC(=O)C1CCCC1O[N+](=O)[O-] + methylamine (CN)	reverse of the imine formation with methylamine	2.0
CC(=NO)C1CCCC1O[N+](=O)[O-] + water (O) ⇌ CC(=O)C1CCCC1O[N+](=O)[O-] + hydroxylamine (NO)	reverse of the oxime formation	38.3
CC(=O)C1(Cl)CCCC1O[N+](=O)[O-] + hydrogen chloride (Cl) ⇌ CC(=O)C1CCCC1O[N+](=O)[O-] + chlorine (ClCl)	reverse of the chlorination of a saturated carbon	115.9
ethane (CC) + O=CC1CCCC1O[N+](=O)[O-] ⇌ CC(=O)C1CCCC1O[N+](=O)[O-] + methane (C)	reverse of the exchange of groups with methane	-45.8
CC(=O)C1CCCC1O + nitric acid (O[N+](=O)[O-]) ⇌ CC(=O)C1CCCC1O[N+](=O)[O-] + water (O)	reverse of the hydrolysis of the nitrate	-21.7
CC(O)(O)C1CCCC1O[N+](=O)[O-] ⇌ CC(=O)C1CCCC1O[N+](=O)[O-] + water (O)	reverse of the hydration of the carbonyl group	22.2
CC(=O)C1C(Cl)CCC1O[N+](=O)[O-] + hydrogen chloride (Cl) ⇌ CC(=O)C1CCCC1O[N+](=O)[O-] + chlorine (ClCl)	reverse of the chlorination of a saturated carbon	126.3
CC(O)(C#N)C1CCCC1O[N+](=O)[O-] ⇌ CC(=O)C1CCCC1O[N+](=O)[O-] + hydrogen cyanide (C#N)	reverse of the addition of hydrogen cyanide to the carbonyl group	46.4